Proton affinities, computed (gas phase, 298.15 K, ±0.5 kcal/mol):

**CC(C)(C)CC(N)CS**

ion formed            atom  proton affinity (kcal/mol)
CC(C)(C)CC([NH3+])CS  N     226.2

**CC(C)(C)CC(N)CS(C)(=O)=O**

ion formed                     atom  proton affinity (kcal/mol)
CC(C)(C)CC([NH3+])CS(C)(=O)=O  N     227.2

**CC(C)CC(N)CBr**

ion formed          atom  proton affinity (kcal/mol)
CC(C)CC([NH3+])CBr  N     220.9

**CC(C)CC(N)CC#N**

ion formed           atom  proton affinity (kcal/mol)
CC(C)CC([NH3+])CC#N  N     214.9
CC(C)CC(N)CC#[NH+]   N     196.6

**CC(C)CC(N)CC(C)(C)C**

ion formed                atom  proton affinity (kcal/mol)
CC(C)CC([NH3+])CC(C)(C)C  N     228.0

**CC(C)CC(N)CC(C)C**

ion formed             atom  proton affinity (kcal/mol)
CC(C)CC([NH3+])CC(C)C  N     226.0

**CC(C)CC(N)CC(N)=O**

ion formed              atom  proton affinity (kcal/mol)
CC(C)CC([NH3+])CC(N)=O  N     232.6

**CC(C)CC(N)CCN**

ion formed          atom  proton affinity (kcal/mol)
CC(C)CC([NH3+])CCN  N     237.4
CC(C)CC(N)CC[NH3+]  N     235.7

**CC(C)CC(N)CF**

ion formed         atom  proton affinity (kcal/mol)
CC(C)CC([NH3+])CF  N     219.4

**CC(C)CC(N)CN(C)C**

ion formed             atom  proton affinity (kcal/mol)
CC(C)CC(N)C[NH+](C)C   N     238.9
CC(C)CC([NH3+])CN(C)C  N     232.2

**CC(C)CC(N)CS(C)(=O)=O**

ion formed                  atom  proton affinity (kcal/mol)
CC(C)CC([NH3+])CS(C)(=O)=O  N     226.4

**CC(C)CC(N)C[N+](=O)[O-]**

ion formed                    atom  proton affinity (kcal/mol)
CC(C)CC([NH3+])C[N+](=O)[O-]  N     217.7